## Deprotonation enthalpies of COC(=O)COC(=O)C[N+](=O)[O-], computed (gas phase, 298.15 K, from a machine-learned potential, ±0.02 eV)

ion formed: atom; deprotonation enthalpy (eV)
- COC(=O)COC(=O)[CH-][N+](=O)[O-]: C; 14.434
- COC(=O)[CH-]OC(=O)C[N+](=O)[O-]: C; 15.470